**Reaction enthalpies from bond strengths (computed, gas phase, 298.15 K, bond dissociation enthalpies in kJ/mol, ±2 kJ/mol)**

CCCC(=N)CC#N + [H][H] -> CC#N + CCCC=N: ΔH -30.6 kJ/mol
  broken: C-C in CCCC(=N)CC#N 336.1, H-H in [H][H] 435.4
  formed: C-H in CC#N 403.1, C-H in CCCC=N 399.0

CCCC(=N)CCl + CCl -> CCC(=N)CCl + CCCl: ΔH -7.7 kJ/mol
  broken: C-C in CCCC(=N)CCl 335.2, C-Cl in CCl 349.7
  formed: C-C in CCC(=N)CCl 338.4, C-Cl in CCCl 354.2

CCCC(=N)OC + OO -> CO + COC(=N)CCO: ΔH -199.7 kJ/mol
  broken: C-C in CCCC(=N)OC 374.5, O-O in OO 209.5
  formed: C-O in CO 384.1, C-O in COC(=N)CCO 399.6

CN(C)CC(=N)C(N)=O + Br -> N=C(CBr)C(N)=O + CNC: ΔH 16.7 kJ/mol
  broken: C-N in CN(C)CC(=N)C(N)=O 297.1, Br-H in Br 364.7
  formed: C-Br in N=C(CBr)C(N)=O 252.5, N-H in CNC 392.6